**Effects of one substituent, calculated (gas phase, 298.15 K, ±0.4 kcal/mol)**

Bond dissociation enthalpy

| substituent | molecule | product | bond dissociation enthalpy (kcal/mol) |
| --- | --- | --- | --- |
| amino | CC(=O)OCN | [CH3] + NCO[C]=O | 92.9 |
| bromo | CC(=O)OCBr | [CH3] + O=[C]OCBr | 93.8 |
| 4-methylphenyl | CC(=O)OCc1ccc(C)cc1 | [CH3] + Cc1ccc(CO[C]=O)cc1 | 93.9 |
| isopropenyl | C=C(C)COC(C)=O | C=C(C)CO[C]=O + [CH3] | 94.0 |
| aminomethyl | CC(=O)OCCN | [CH3] + NCCO[C]=O | 94.0 |
| methoxymethyl | COCCOC(C)=O | COCCO[C]=O + [CH3] | 94.0 |
| 2-furyl | CC(=O)OCc1ccco1 | [CH3] + O=[C]OCc1ccco1 | 94.2 |
| 2-thienyl | CC(=O)OCc1cccs1 | [CH3] + O=[C]OCc1cccs1 | 94.2 |
| vinyl | C=CCOC(C)=O | C=CCO[C]=O + [CH3] | 94.2 |
| 4-chlorophenyl | CC(=O)OCc1ccc(Cl)cc1 | [CH3] + O=[C]OCc1ccc(Cl)cc1 | 94.4 |
| 2-oxopropyl | CC(=O)CCOC(C)=O | CC(=O)CCO[C]=O + [CH3] | 94.5 |
| hydroxymethyl | CC(=O)OCCO | [CH3] + O=[C]OCCO | 94.6 |
| 4-pyridyl | CC(=O)OCc1ccncc1 | [CH3] + O=[C]OCc1ccncc1 | 94.8 |
| 4-cyanophenyl | CC(=O)OCc1ccc(C#N)cc1 | [CH3] + N#Cc1ccc(CO[C]=O)cc1 | 94.9 |
| ethynyl | C#CCOC(C)=O | C#CCO[C]=O + [CH3] | 94.9 |
| 4-nitrophenyl | CC(=O)OCc1ccc([N+](=O)[O-])cc1 | [CH3] + O=[C]OCc1ccc([N+](=O)[O-])cc1 | 95.0 |
| dihydroxyboryl | CC(=O)OCB(O)O | [CH3] + O=[C]OCB(O)O | 95.2 |
| cyanomethyl | CC(=O)OCCC#N | [CH3] + N#CCCO[C]=O | 96.0 |
| trifluoromethyl | CC(=O)OCC(F)(F)F | [CH3] + O=[C]OCC(F)(F)F | 96.2 |
| carboxy | CC(=O)OCC(=O)O | [CH3] + O=[C]OCC(=O)O | 96.3 |

| substituent | molecule | product | bond dissociation enthalpy (kcal/mol) |
| --- | --- | --- | --- |
| dimethylamino | CN(C)CC(O)CS | CN(C)CC([O])CS + [H] | 105.7 |
| cyclopropyl | OC(CS)CC1CC1 | [O]C(CS)CC1CC1 + [H] | 106.4 |
| tert-butyl | CC(C)(C)CC(O)CS | CC(C)(C)CC([O])CS + [H] | 107.1 |
| hydroxymethyl | OCCC(O)CS | [O]C(CS)CCO + [H] | 107.1 |
| vinyl | C=CCC(O)CS | C=CCC([O])CS + [H] | 107.3 |
| acetamido | CC(=O)NCC(O)CS | CC(=O)NCC([O])CS + [H] | 107.3 |
| ethyl | CCCC(O)CS | CCCC([O])CS + [H] | 107.4 |
| H | CC(O)CS | CC([O])CS + [H] | 107.7 |
| nitrosooxy | O=NOCC(O)CS | [O]C(CS)CON=O + [H] | 107.8 |
| methylthio | CSCC(O)CS | CSCC([O])CS + [H] | 108.1 |
| hydroxy | OCC(O)CS | [O]C(CO)CS + [H] | 108.2 |
| methoxy | COCC(O)CS | COCC([O])CS + [H] | 108.3 |
| methoxycarbonyl | COC(=O)CC(O)CS | COC(=O)CC([O])CS + [H] | 108.4 |
| carbamoyl | NC(=O)CC(O)CS | NC(=O)CC([O])CS + [H] | 108.4 |
| bromo | OC(CS)CBr | [O]C(CS)CBr + [H] | 108.6 |
| trifluoromethyl | OC(CS)CC(F)(F)F | [O]C(CS)CC(F)(F)F + [H] | 108.6 |
| acetyl | CC(=O)CC(O)CS | CC(=O)CC([O])CS + [H] | 108.8 |
| acetoxy | CC(=O)OCC(O)CS | CC(=O)OCC([O])CS + [H] | 109.0 |
| cyano | N#CCC(O)CS | N#CCC([O])CS + [H] | 109.0 |
| nitro | O=[N+]([O-])CC(O)CS | [O]C(CS)C[N+](=O)[O-] + [H] | 109.7 |

Exchange of chlorine for hydroxyl with O

| substituent | molecule | product | reaction enthalpy (kcal/mol) |
| --- | --- | --- | --- |
| chloro | O=C(O)CC(Cl)Cl | O=C(O)CC(O)Cl + Cl | -3.7 |
| carboxymethyl | O=C(O)CC(Cl)CC(=O)O | O=C(O)CC(O)CC(=O)O + Cl | 1.0 |
| methyl | CC(Cl)CC(=O)O | CC(O)CC(=O)O + Cl | 2.4 |
| 4-aminophenyl | Nc1ccc(C(Cl)CC(=O)O)cc1 | Nc1ccc(C(O)CC(=O)O)cc1 + Cl | 2.6 |
| H | O=C(O)CCCl | O=C(O)CCO + Cl | 3.4 |
| cyclobutyl | O=C(O)CC(Cl)C1CCC1 | O=C(O)CC(O)C1CCC1 + Cl | 3.9 |